Calculated positions (Å), a relaxed molecule. Atoms in the order of the SMILES, hydrogens last

CC(C)(C)CC(=O)O/N=C\B(O)O

Double bonds: C6=O7, N9=C10

Angles: C1–C2–C3 110°, C1–C2–C4 109°, C1–C2–C5 111°, C3–C2–C4 109°, C3–C2–C5 111°, C4–C2–C5 107°, C2–C5–C6 113°, C5–C6–O7 125°, C5–C6–O8 120°, O7–C6–O8 115°, C6–O8–N9 116°, O8–N9–C10 110°, N9–C10–B11 130°, C10–B11–O12 125°, C10–B11–O13 114°, O12–B11–O13 121°

N9=C10 Z: O8 and B11 on the same side

atom  x (Å)   y (Å)   z (Å)
C1    0.672   -1.225  -1.039
C2    1.759   -0.356  -0.411
C3    2.420   0.498   -1.489
C4    2.810   -1.253  0.239
C5    1.173   0.535   0.710
C6    0.067   1.426   0.225
O7    0.219   2.457   -0.364
O8    -1.247  1.055   0.434
N9    -1.453  -0.143  1.164
C10   -2.706  -0.380  1.286
B11   -3.952  0.442   0.755
O12   -3.876  1.593   0.053
O13   -5.156  -0.103  1.062
H14   1.114   -1.888  -1.784
H15   0.172   -1.837  -0.288
H16   -0.084  -0.620  -1.543
H17   1.708   1.172   -1.962
H18   2.848   -0.147  -2.258
H19   3.223   1.104   -1.067
H20   2.359   -1.904  0.990
H21   3.585   -0.657  0.724
H22   3.287   -1.881  -0.512
H23   0.831   -0.090  1.528
H24   1.956   1.205   1.065
H25   -2.878  -1.293  1.846
H26   -2.965  1.865   -0.090
H27   -5.885  0.425   0.725